Bond strengths (calculated, isolated molecules, 298.15 K, from a machine-learned potential, ±0.5 kcal/mol)

**C#Cc1cnsc1NC**

| bond | radicals formed | bond dissociation enthalpy (kcal/mol) |
| --- | --- | --- |
| C-N | C#Cc1cnsc1[NH] + methyl radical ([CH3]) | 70.7 |
| N-H | C#Cc1cnsc1[N]C + hydrogen atom ([H]) | 86.5 |
| C-H | C#Cc1cnsc1N[CH2] + hydrogen atom ([H]) | 91.8 |
| C-N | C#Cc1[c]snc1 + C[NH] | 107.8 |
| C-H | C#Cc1[c]nsc1NC + hydrogen atom ([H]) | 110.6 |
| C-H | [C]#Cc1cnsc1NC + hydrogen atom ([H]) | 121.0 |
| C-C | [C]#C + CNc1[c]cns1 | 146.2 |

**C#Cc1nc(O)n[nH]1**

| bond | radicals formed | bond dissociation enthalpy (kcal/mol) |
| --- | --- | --- |
| O-H | C#Cc1nc([O])n[nH]1 + hydrogen atom ([H]) | 91.2 |
| N-H | C#CC1=NC(O)=N[N]1 + hydrogen atom ([H]) | 97.3 |
| C-O | C#Cc1n[c]n[nH]1 + hydroxyl radical ([OH]) | 120.7 |
| C-H | [C]#Cc1nc(O)n[nH]1 + hydrogen atom ([H]) | 131.3 |
| C-C | [C]#C + Oc1n[c][nH]n1 | 143.9 |